## Calculated acidities of C=COC(C=CC(N)=O)c1ccc(F)cc1 (gas phase, 298.15 K, from a machine-learned potential, ±3 kJ/mol)

ion formed,atom,deprotonation enthalpy (kJ/mol)
C=COC(C=CC([NH-])=O)c1ccc(F)cc1,N,1453